**Conformers, computed (isolated molecules, atoms numbered as in the SMILES, hydrogens last, machine-learned potential, ±0.004 eV)**

O=C(Nc1cc2nonc2cn1)N[C@@]12CCCCC[C@@H]1OCCC2:

conformer  shape                                                                                                                                                                     relative energy (eV)
1          O1-C2-N3-C4 174°; C2-N3-C4-C5 179°; O1-C2-N13-C14 -10°; C2-N13-C14-C15 63°; N13 on C14 axial; C15 on C14 equatorial; C19 on C20 axial; hydrogen bond N13-H···N12 1.93 Å   0.000
2          O1-C2-N3-C4 162°; C2-N3-C4-C5 -163°; O1-C2-N13-C14 -13°; C2-N13-C14-C15 65°; N13 on C14 axial; C15 on C14 equatorial; C19 on C20 axial; hydrogen bond N13-H···N12 1.93 Å  0.005
3          O1-C2-N3-C4 -1°; C2-N3-C4-C5 10°; O1-C2-N13-C14 -8°; C2-N13-C14-C15 64°; N13 on C14 axial; C15 on C14 equatorial; C19 on C20 axial                                        0.083
4          O1-C2-N3-C4 2°; C2-N3-C4-C5 -5°; O1-C2-N13-C14 13°; C2-N13-C14-C15 -62°; N13 on C14 axial; C15 on C14 equatorial; C19 on C20 axial                                        0.122
5          O1-C2-N3-C4 176°; C2-N3-C4-C5 178°; O1-C2-N13-C14 -9°; C2-N13-C14-C15 64°; N13 on C14 axial; C15 on C14 equatorial; C19 on C20 axial; hydrogen bond N13-H···N12 1.94 Å    0.146

CC(=O)Nc1nc2ccc(C(C)(C)C)cc2[nH]1:

conformer  shape                                                                                       relative energy (eV)
1          C1-C2-N4-C5 180°; C2-N4-C5-N6 -180°; C9-C10-C11-C12 -180°; hydrogen bond N17-H···O3 2.04 Å  0.000
2          C1-C2-N4-C5 0°; C2-N4-C5-N6 0°; C9-C10-C11-C12 -180°                                        0.314
3          C1-C2-N4-C5 4°; C2-N4-C5-N6 5°; C9-C10-C11-C12 1°                                           0.330